# Electron affinities of radicals, calculated (gas phase, 298.15 K, machine-learned potential, ±1.9 kJ/mol)

radical	anion	electron affinity (kJ/mol)
O=C(O)[CH]C(O)CCl	O=C(O)[CH-]C(O)CCl	238.3
[O]C(CCl)CC(=O)O	O=C(O)CC([O-])CCl	270.1
[O]B(O)OCB(O)O	[O-]B(O)OCB(O)O	375.0
[O]B(O)COB(O)O	[O-]B(O)COB(O)O	382.6
[O]C(=O)CC(O)CCl	O=C([O-])CC(O)CCl	397.4